Proton affinities of C=CCC(=O)C=CCC=O, computed (gas phase, 298.15 K, from a machine-learned potential, ±0.5 kcal/mol):

ion formed: atom, proton affinity (kcal/mol)
- C=CCC(=[OH+])C=CCC=O: O, 211.0